**Calculated conformers (gas phase, atoms numbered as in the SMILES, hydrogens last, ±0.4 kJ/mol)**

**CS(=O)(=O)[C@@]12CCC[C@@H](C(=O)Nc3ccccc3)[C@H]1CCN2**

conformer	shape	ΔE (kJ/mol)
1	C1-S2-C5-C6 -25°; C8-C9-C10-O11 15°; C9-C10-N12-C13 -173°; C10-N12-C13-C14 172°; S2 on C5 axial; N22 on C5 equatorial; C10 on C9 axial; C20 on C19 equatorial; hydrogen bond N22-H···O3 2.17 Å	0.0
2	C1-S2-C5-C6 -172°; C8-C9-C10-O11 -148°; C9-C10-N12-C13 174°; C10-N12-C13-C14 -169°; hydrogen bond N12-H···O3 1.98 Å	3.2
3	C1-S2-C5-C6 -177°; C8-C9-C10-O11 164°; C9-C10-N12-C13 -180°; C10-N12-C13-C14 153°; S2 on C5 axial; N22 on C5 equatorial; C10 on C9 axial; C20 on C19 equatorial	3.7
4	C1-S2-C5-C6 69°; C8-C9-C10-O11 -141°; C9-C10-N12-C13 176°; C10-N12-C13-C14 11°; hydrogen bond N12-H···O4 1.98 Å	5.0
5	C1-S2-C5-C6 80°; C8-C9-C10-O11 -147°; C9-C10-N12-C13 177°; C10-N12-C13-C14 23°; S2 on C5 axial; N22 on C5 equatorial; C10 on C9 axial; C20 on C19 equatorial; hydrogen bond N12-H···O4 2.11 Å	10.7

**CS(=O)(=O)[C@@]12CCC[C@H](C(=O)Nc3ccccc3)[C@@H]1CCN2**

conformer	shape	ΔE (kJ/mol)
1	C1-S2-C5-C6 55°; C8-C9-C10-O11 -30°; C9-C10-N12-C13 173°; C10-N12-C13-C14 -177°; S2 on C5 axial; N22 on C5 equatorial; C10 on C9 equatorial; C20 on C19 axial; hydrogen bond N22-H···O3 2.27 Å	0.0
2	C1-S2-C5-C6 50°; C8-C9-C10-O11 -29°; C9-C10-N12-C13 173°; C10-N12-C13-C14 -170°	2.0
3	C1-S2-C5-C6 -53°; C8-C9-C10-O11 94°; C9-C10-N12-C13 -179°; C10-N12-C13-C14 -5°; S2 on C5 equatorial; N22 on C5 axial; C10 on C9 axial; C20 on C19 equatorial; hydrogen bond N12-H···N22 1.93 Å	2.6
4	C1-S2-C5-C6 173°; C8-C9-C10-O11 -36°; C9-C10-N12-C13 174°; C10-N12-C13-C14 -173°	4.2

**COC(=O)[C@@H]1CCN[C@@H](C(C)(C)C)C1**

conformer	shape	ΔE (kJ/mol)
1	C1-O2-C3-O4 0°; O2-C3-C5-C6 170°; N8-C9-C10-C11 66°; C3 on C5 axial; C10 on C9 equatorial	0.0
2	C1-O2-C3-O4 0°; O2-C3-C5-C6 -43°; N8-C9-C10-C11 -175°; C3 on C5 axial; C10 on C9 equatorial	0.5
3	C1-O2-C3-O4 0°; O2-C3-C5-C6 170°; N8-C9-C10-C11 59°; C3 on C5 axial; C10 on C9 equatorial	3.2
4	C1-O2-C3-O4 1°; O2-C3-C5-C6 -160°; N8-C9-C10-C11 -170°	18.4

**Cl[C@@H]1CCc2n[nH]nc2C1**

conformer	shape	ΔE (kJ/mol)
1	differs in other angles	0.0
2	differs in other angles	0.4

**CC(C)Nc1nsc(C(F)(F)F)n1**

conformer	shape	ΔE (kJ/mol)
1	C1-C2-N4-C5 72°; C2-N4-C5-N6 13°; S7-C8-C9-F10 -119°	0.0
2	C1-C2-N4-C5 -67°; C2-N4-C5-N6 160°; S7-C8-C9-F10 1°	3.5
3	C1-C2-N4-C5 69°; C2-N4-C5-N6 -13°; S7-C8-C9-F10 118°	7.6
4	C1-C2-N4-C5 -72°; C2-N4-C5-N6 -162°; S7-C8-C9-F10 58°	16.9

**O=[N+]([O-])/C=C/C=C/C(F)(F)F**

conformer	shape	ΔE (kJ/mol)
1	O1-N2-C4-C5 180°; C4-C5-C6-C7 -180°; C6-C7-C8-F9 0°	0.0
2	O1-N2-C4-C5 -179°; C4-C5-C6-C7 37°; C6-C7-C8-F9 122°	12.1